Effects of one substituent, calculated (isolated molecules, 298.15 K, from a machine-learned potential, ±0.03 eV):

Deprotonation enthalpy

substituent	molecule	product	deprotonation enthalpy (eV)
ethynyl	C#CCOC(=O)C(N)F	C#CCOC(=O)[C-](N)F	16.096
aminomethyl	NCCOC(=O)C(N)F	NCCOC(=O)[C-](N)F	16.138
benzyl	NC(F)C(=O)OCCc1ccccc1	N[C-](F)C(=O)OCCc1ccccc1	16.086
bromo	NC(F)C(=O)OCBr	N[C-](F)C(=O)OCBr	15.671
trifluoromethyl	NC(F)C(=O)OCC(F)(F)F	N[C-](F)C(=O)OCC(F)(F)F	15.841
acetyl	CC(=O)COC(=O)C(N)F	CC(=O)COC(=O)[C-](N)F	15.842
mercapto	NC(F)C(=O)OCS	N[C-](F)C(=O)OCS	15.939
dimethylamino	CN(C)COC(=O)C(N)F	CN(C)COC(=O)[C-](N)F	16.265

Proton affinity

substituent	molecule	product	proton affinity (eV)
mercapto	CC(=O)CNS(=O)(=O)c1cccc(S)c1	CC(=O)CNS(=O)(=[OH+])c1cccc(S)c1	8.913
hydroxy	CC(=O)CNS(=O)(=O)c1cccc(O)c1	CC(=O)CNS(=O)(=[OH+])c1cccc(O)c1	8.979
cyano	CC(=O)CNS(=O)(=O)c1cccc(C#N)c1	CC(=O)CNS(=O)(=[OH+])c1cccc(C#N)c1	8.639
formyl	CC(=O)CNS(=O)(=O)c1cccc(C=O)c1	CC(=O)CNS(=O)(=[OH+])c1cccc(C=O)c1	8.810
acetyl	CC(=O)CNS(=O)(=O)c1cccc(C(C)=O)c1	CC(=O)CNS(=O)(=[OH+])c1cccc(C(C)=O)c1	8.800
vinyl	C=Cc1cccc(S(=O)(=O)NCC(C)=O)c1	C=Cc1cccc(S(=O)(=[OH+])NCC(C)=O)c1	8.947
chloro	CC(=O)CNS(=O)(=O)c1cccc(Cl)c1	CC(=O)CNS(=O)(=[OH+])c1cccc(Cl)c1	8.821
cyclopropyl	CC(=O)CNS(=O)(=O)c1cccc(C2CC2)c1	CC(=O)CNS(=O)(=[OH+])c1cccc(C2CC2)c1	8.983

substituent	molecule	product	proton affinity (eV)
cyclopropyl	c1ccc(Cc2ncc(C3CC3)cn2)cc1	c1ccc(Cc2ncc(C3CC3)c[nH+]2)cc1	9.915
cyano	N#Cc1cnc(Cc2ccccc2)nc1	N#Cc1cnc(Cc2ccccc2)[nH+]c1	9.192
hydroxy	Oc1cnc(Cc2ccccc2)nc1	Oc1cnc(Cc2ccccc2)[nH+]c1	9.725
tert-butyl	CC(C)(C)c1cnc(Cc2ccccc2)nc1	CC(C)(C)c1cnc(Cc2ccccc2)[nH+]c1	9.962
H	c1ccc(Cc2ncccn2)cc1	c1ccc(Cc2nccc[nH+]2)cc1	9.709
methylthio	CSc1cnc(Cc2ccccc2)nc1	CSc1cnc(Cc2ccccc2)[nH+]c1	9.826
fluoro	Fc1cnc(Cc2ccccc2)nc1	Fc1cnc(Cc2ccccc2)[nH+]c1	9.454
methylsulfonyl	CS(=O)(=O)c1cnc(Cc2ccccc2)nc1	CS(=O)(=O)c1cnc(Cc2ccccc2)[nH+]c1	9.394